Calculated bonds broken and formed (isolated molecules, 298.15 K, bond dissociation enthalpies in kJ/mol, machine-learned potential, ±3 kJ/mol)

CC(C)c1ccc2ccc(O)nc2c1 + C (methane) → CC (ethane) + CCc1ccc2ccc(O)nc2c1; broken C-C in CC(C)c1ccc2ccc(O)nc2c1 317, C-H in C (methane) 438; formed C-C in CC (ethane) 377, C-H in CCc1ccc2ccc(O)nc2c1 362; ΔH 755 - 739 = 16 kJ/mol

CCc1ccc2ccc(C(=O)O)cc2n1 + [H][H] (hydrogen) → CCc1ccc2ccccc2n1 + O=CO (formic acid); broken C-C in CCc1ccc2ccc(C(=O)O)cc2n1 446, H-H in [H][H] (hydrogen) 435; formed C-H in CCc1ccc2ccccc2n1 471, C-H in O=CO (formic acid) 412; ΔH 881 - 883 = -2 kJ/mol